**Conformers of COC(=O)[C@@H](CF)c1ccccc1 (computed, gas phase, atoms numbered as in the SMILES, hydrogens last, machine-learned potential, ±0.4 kJ/mol)**

| conformer | shape | ΔE (kJ/mol) |
| --- | --- | --- |
| 1 | C1-O2-C3-O4 -1°; O2-C3-C5-C6 142°; C3-C5-C6-F7 -65°; C3-C5-C8-C9 -53° | 0.00 |
| 2 | C1-O2-C3-O4 -2°; O2-C3-C5-C6 157°; C3-C5-C6-F7 -174°; C3-C5-C8-C9 130° | 4.12 |
| 3 | C1-O2-C3-O4 0°; O2-C3-C5-C6 -43°; C3-C5-C6-F7 -58°; C3-C5-C8-C9 -63° | 5.10 |
| 4 | C1-O2-C3-O4 2°; O2-C3-C5-C6 -39°; C3-C5-C6-F7 -170°; C3-C5-C8-C9 115° | 9.44 |